# Calculated effects of one substituent (gas phase, 298.15 K, machine-learned potential, ±0.6 kcal/mol)

## Bond dissociation enthalpy

substituent: molecule; product; bond dissociation enthalpy (kcal/mol)
fluoro: CC(C)COC(=O)c1cccc(F)c1; CC(C)CO[C]=O + Fc1c[c]ccc1; 107.2
H: CC(C)COC(=O)c1ccccc1; CC(C)CO[C]=O + [c]1ccccc1; 107.3
hydroxymethyl: CC(C)COC(=O)c1cccc(CO)c1; CC(C)CO[C]=O + OCc1c[c]ccc1; 107.4
dimethylamino: CC(C)COC(=O)c1cccc(N(C)C)c1; CC(C)CO[C]=O + CN(C)c1c[c]ccc1; 107.5
aminomethyl: CC(C)COC(=O)c1cccc(CN)c1; CC(C)CO[C]=O + NCc1c[c]ccc1; 107.6
nitro: CC(C)COC(=O)c1cccc([N+](=O)[O-])c1; CC(C)CO[C]=O + O=[N+]([O-])c1c[c]ccc1; 107.6
cyclopropyl: CC(C)COC(=O)c1cccc(C2CC2)c1; CC(C)CO[C]=O + [c]1cccc(C2CC2)c1; 107.6
acetamido: CC(=O)Nc1cccc(C(=O)OCC(C)C)c1; CC(=O)Nc1c[c]ccc1 + CC(C)CO[C]=O; 107.8

## Exchange of chlorine for hydroxyl with O

substituent: molecule; product; reaction enthalpy (kcal/mol)
nitro: O=[N+]([O-])C(Cl)CCOC(F)(F)F; O=[N+]([O-])C(O)CCOC(F)(F)F + Cl; -3.4
methylthio: CSC(Cl)CCOC(F)(F)F; CSC(O)CCOC(F)(F)F + Cl; 3.0
cyclobutyl: FC(F)(F)OCCC(Cl)C1CCC1; OC(CCOC(F)(F)F)C1CCC1 + Cl; 5.6
H: FC(F)(F)OCCCCl; OCCCOC(F)(F)F + Cl; 5.8
dimethylamino: CN(C)C(Cl)CCOC(F)(F)F; CN(C)C(O)CCOC(F)(F)F + Cl; 6.1
dihydroxyboryl: OB(O)C(Cl)CCOC(F)(F)F; OB(O)C(O)CCOC(F)(F)F + Cl; 7.0

## Oxidation of the C(=O)-H group with hydrogen peroxide with OO

acetyl: CC(=O)CN(C=O)CNC(C)=O; CC(=O)CN(CNC(C)=O)C(=O)O + O; -83.3
silyl: CC(=O)NCN(C=O)C[SiH3]; CC(=O)NCN(C[SiH3])C(=O)O + O; -82.7
H: CC(=O)NCN(C)C=O; CC(=O)NCN(C)C(=O)O + O; -82.1
cyanomethyl: CC(=O)NCN(C=O)CCC#N; CC(=O)NCN(CCC#N)C(=O)O + O; -81.8
tert-butyl: CC(=O)NCN(C=O)CC(C)(C)C; CC(=O)NCN(CC(C)(C)C)C(=O)O + O; -81.3
aminomethyl: CC(=O)NCN(C=O)CCN; CC(=O)NCN(CCN)C(=O)O + O; -80.9